**Bond dissociation enthalpy by substituent (computed, isolated molecules, 298.15 K, from a machine-learned potential, ±2 kJ/mol)**

substituent	molecule	product	bond dissociation enthalpy (kJ/mol)
hydroxy	CON1CCN(O)CC1	CON1[CH]CN(O)CC1 + [H]	402
methoxy	CON1CCN(OC)CC1	CON1[CH]CN(OC)CC1 + [H]	402
methylsulfonyl	CON1CCN(S(C)(=O)=O)CC1	CON1[CH]CN(S(C)(=O)=O)CC1 + [H]	405
methylthio	CON1CCN(SC)CC1	CON1[CH]CN(SC)CC1 + [H]	404
nitro	CON1CCN([N+](=O)[O-])CC1	CON1[CH]CN([N+](=O)[O-])CC1 + [H]	403

substituent	molecule	product	bond dissociation enthalpy (kJ/mol)
cyclopropyl	OCc1cc(C2CC2)ccn1	OCc1[c]c(C2CC2)ccn1 + [H]	472
aminomethyl	NCc1ccnc(CO)c1	NCc1[c]c(CO)ncc1 + [H]	474
tert-butyl	CC(C)(C)c1ccnc(CO)c1	CC(C)(C)c1[c]c(CO)ncc1 + [H]	469
mercapto	OCc1cc(S)ccn1	OCc1[c]c(S)ccn1 + [H]	475
chloro	OCc1cc(Cl)ccn1	OCc1[c]c(Cl)ccn1 + [H]	481

substituent	molecule	product	bond dissociation enthalpy (kJ/mol)
carbamoyl	COC(=O)c1ccc(C(N)=O)cc1	COC(=O)c1c[c]c(C(N)=O)cc1 + [H]	465
acetamido	COC(=O)c1ccc(NC(C)=O)cc1	COC(=O)c1c[c]c(NC(C)=O)cc1 + [H]	474
hydroxy	COC(=O)c1ccc(O)cc1	COC(=O)c1c[c]c(O)cc1 + [H]	475
fluoro	COC(=O)c1ccc(F)cc1	COC(=O)c1c[c]c(F)cc1 + [H]	483
isopropyl	COC(=O)c1ccc(C(C)C)cc1	COC(=O)c1c[c]c(C(C)C)cc1 + [H]	470